**Vibrations of N#CC[C@@H](Cl)CCC(N)=O, C6H9ClN2O, calculated (isolated molecules, harmonic)**

Harmonic vibrations (cm^-1): 29, 40, 72, 98, 133, 154, 204, 288, 295, 351, 375, 383, 488, 506, 601, 630, 651, 684, 804, 847, 889, 943, 987, 1049, 1063, 1090, 1141, 1203, 1226, 1270, 1293, 1311, 1346, 1373, 1424, 1434, 1469, 1471, 1474, 1631, 1761, 2302, 3050, 3052, 3065, 3095, 3105, 3122, 3135, 3612, 3752
Zero-point energy: 4.077 eV
Entropy at 298.15 K (vibrations below 60 cm^-1 counted as 60): 444.2 J/(mol K)
Rotational constants (GHz): 2.089, 0.597, 0.542